## Bond lengths and angles, computed (isolated molecules, atoms numbered as in the SMILES, hydrogens last)

### NC(=O)[C@H]1C[C@H](S(=O)(=O)[C@H]2CCOC[C@@H]3OCCC[C@@H]23)SCN1

| bond | length (Å) |
| --- | --- |
| N1-C2 | 1.351 |
| C2=O3 | 1.217 |
| C2-C4 | 1.536 |
| C4-C5 | 1.528 |
| C5-C6 | 1.521 |
| C6-S7 | 1.795 |
| S7=O8 | 1.436 |
| S7=O9 | 1.436 |
| S7-C10 | 1.788 |
| C10-C11 | 1.532 |
| C11-C12 | 1.552 |
| C12-O13 | 1.414 |
| O13-C14 | 1.414 |
| C14-C15 | 1.521 |
| C15-O16 | 1.413 |
| O16-C17 | 1.420 |
| C17-C18 | 1.514 |
| C18-C19 | 1.525 |
| C19-C20 | 1.535 |
| C6-S21 | 1.811 |
| S21-C22 | 1.826 |
| C22-N23 | 1.446 |
| N23-C4 | 1.465 |
| C20-C10 | 1.543 |
| C20-C15 | 1.536 |
| N1-H24 | 1.003 |
| N1-H25 | 1.004 |
| C4-H26 | 1.093 |
| C5-H27 | 1.089 |
| C5-H28 | 1.091 |
| C6-H29 | 1.091 |
| C10-H30 | 1.090 |
| C11-H31 | 1.089 |
| C11-H32 | 1.090 |
| C12-H33 | 1.087 |
| C12-H34 | 1.094 |
| C14-H35 | 1.089 |
| C14-H36 | 1.095 |
| C15-H37 | 1.100 |
| C17-H38 | 1.098 |
| C17-H39 | 1.088 |
| C18-H40 | 1.091 |
| C18-H41 | 1.092 |
| C19-H42 | 1.094 |
| C19-H43 | 1.087 |
| C20-H44 | 1.096 |
| C22-H45 | 1.087 |
| C22-H46 | 1.090 |
| N23-H47 | 1.012 |

| angle | value (degrees) |
| --- | --- |
| N1-C2-O3 | 123.6 |
| N1-C2-C4 | 114.0 |
| O3-C2-C4 | 122.4 |
| C2-C4-C5 | 111.0 |
| C2-C4-N23 | 109.4 |
| C5-C4-N23 | 115.8 |
| C4-C5-C6 | 111.1 |
| C5-C6-S7 | 110.0 |
| C5-C6-S21 | 111.8 |
| S7-C6-S21 | 109.9 |
| C6-S7-O8 | 107.3 |
| C6-S7-O9 | 108.1 |
| C6-S7-C10 | 103.3 |
| O8-S7-O9 | 119.0 |

### NC(=O)[C@H]1C[C@H](S(=O)(=O)[C@@H]2CCOC[C@H]3OCCC[C@H]32)SCN1

| bond | length (Å) |
| --- | --- |
| N1-C2 | 1.356 |
| C2=O3 | 1.215 |
| C2-C4 | 1.524 |
| C4-C5 | 1.531 |
| C5-C6 | 1.530 |
| C6-S7 | 1.807 |
| S7=O8 | 1.441 |
| S7=O9 | 1.436 |
| S7-C10 | 1.797 |
| C10-C11 | 1.529 |
| C11-C12 | 1.522 |
| C12-O13 | 1.413 |
| O13-C14 | 1.408 |
| C14-C15 | 1.539 |
| C15-O16 | 1.422 |
| O16-C17 | 1.421 |
| C17-C18 | 1.518 |
| C18-C19 | 1.528 |
| C19-C20 | 1.537 |
| C6-S21 | 1.801 |
| S21-C22 | 1.806 |
| C22-N23 | 1.454 |
| N23-C4 | 1.465 |
| C20-C10 | 1.551 |
| C20-C15 | 1.532 |
| N1-H24 | 1.004 |
| N1-H25 | 1.003 |
| C4-H26 | 1.093 |
| C5-H27 | 1.091 |
| C5-H28 | 1.090 |
| C6-H29 | 1.090 |
| C10-H30 | 1.090 |
| C11-H31 | 1.090 |
| C11-H32 | 1.092 |
| C12-H33 | 1.097 |
| C12-H34 | 1.087 |
| C14-H35 | 1.095 |
| C14-H36 | 1.088 |
| C15-H37 | 1.099 |
| C17-H38 | 1.088 |
| C17-H39 | 1.098 |
| C18-H40 | 1.092 |
| C18-H41 | 1.091 |
| C19-H42 | 1.093 |
| C19-H43 | 1.088 |
| C20-H44 | 1.092 |
| C22-H45 | 1.092 |
| C22-H46 | 1.088 |
| N23-H47 | 1.015 |

| angle | value (degrees) |
| --- | --- |
| N1-C2-O3 | 123.8 |
| N1-C2-C4 | 115.0 |
| O3-C2-C4 | 121.2 |
| C2-C4-C5 | 106.3 |
| C2-C4-N23 | 111.0 |
| C5-C4-N23 | 110.9 |
| C4-C5-C6 | 115.5 |
| C5-C6-S7 | 110.3 |
| C5-C6-S21 | 113.0 |
| S7-C6-S21 | 113.8 |
| C6-S7-O8 | 108.1 |
| C6-S7-O9 | 106.2 |
| C6-S7-C10 | 105.3 |
| O8-S7-O9 | 118.9 |

### NC(=O)[C@H]1C[C@H](S)[C@H]2Oc3[nH]ccc3[C@@H]2[C@@H]1/N=C/c1ccco1

| bond | length (Å) |
| --- | --- |
| N1-C2 | 1.358 |
| C2=O3 | 1.217 |
| C2-C4 | 1.529 |
| C4-C5 | 1.538 |
| C5-C6 | 1.537 |
| C6-S7 | 1.816 |
| C6-C8 | 1.501 |
| C8-O9 | 1.458 |
| O9-C10 | 1.361 |
| C10:N11 | 1.351 |
| N11:C12 | 1.392 |
| C12:C13 | 1.376 |
| C13:C14 | 1.427 |
| C14-C15 | 1.501 |
| C15-C16 | 1.526 |
| C16-N17 | 1.453 |
| N17=C18 | 1.273 |
| C18-C19 | 1.448 |
| C19:C20 | 1.362 |
| C20:C21 | 1.425 |
| C21:C22 | 1.358 |
| C22:O23 | 1.354 |
| C16-C4 | 1.543 |
| O23:C19 | 1.365 |
| C15-C8 | 1.540 |
| C14:C10 | 1.361 |
| N1-H24 | 1.000 |
| N1-H25 | 1.003 |
| C4-H26 | 1.094 |
| C5-H27 | 1.091 |
| C5-H28 | 1.091 |
| C6-H29 | 1.091 |
| S7-H30 | 1.338 |
| C8-H31 | 1.093 |
| N11-H32 | 1.002 |
| C12-H33 | 1.074 |
| C13-H34 | 1.076 |
| C15-H35 | 1.098 |
| C16-H36 | 1.093 |
| C18-H37 | 1.094 |
| C20-H38 | 1.075 |
| C21-H39 | 1.075 |
| C22-H40 | 1.074 |

| angle | value (degrees) |
| --- | --- |
| N1-C2-O3 | 121.4 |
| N1-C2-C4 | 117.0 |
| O3-C2-C4 | 121.6 |
| C2-C4-C5 | 115.9 |
| C2-C4-C16 | 109.2 |
| C5-C4-C16 | 111.6 |
| C4-C5-C6 | 114.1 |
| C5-C6-S7 | 107.7 |
| C5-C6-C8 | 105.2 |
| S7-C6-C8 | 113.6 |
| C6-C8-O9 | 115.3 |
| C6-C8-C15 | 110.7 |
| O9-C8-C15 | 106.4 |
| C8-O9-C10 | 100.1 |